Electron affinities of radicals, calculated (gas phase, 298.15 K, ±0.02 eV)

| radical | anion | electron affinity (eV) |
| --- | --- | --- |
| C=C[C](C#N)S(C)=O | C=C[C-](C#N)S(C)=O | 2.550 |
| C=C[C](C(=C)C)S(C)=O | C=C[C-](C(=C)C)S(C)=O | 1.769 |